# Calculated conformers (isolated molecules, atoms numbered as in the SMILES, hydrogens last, ±0.4 kJ/mol)

## C[Si](C)(C)/C(O)=C/C(=O)COc1ccccc1

conformer: shape, energy above the lowest (kJ/mol)
- 1: C1-Si2-C5-O6 179°; Si2-C5-O6-H27 -179°; C5-C7-C8-O9 2°; C7-C8-C10-O11 16°; C8-C10-O11-C12 73°; hydrogen bond O6-H···O9 1.69 Å, 0.0
- 2: C1-Si2-C5-O6 -64°; Si2-C5-O6-H27 179°; C5-C7-C8-O9 -3°; C7-C8-C10-O11 -18°; C8-C10-O11-C12 -71°; hydrogen bond O6-H···O9 1.69 Å, 0.1
- 3: C1-Si2-C5-O6 -60°; Si2-C5-O6-H27 180°; C5-C7-C8-O9 0°; C7-C8-C10-O11 0°; C8-C10-O11-C12 -178°; hydrogen bond O6-H···O9 1.68 Å, 3.8
- 4: C1-Si2-C5-O6 -1°; Si2-C5-O6-H27 179°; C5-C7-C8-O9 -3°; C7-C8-C10-O11 -16°; C8-C10-O11-C12 -72°; hydrogen bond O6-H···O9 1.69 Å, 4.1

## C[Si](C)(C)/C(O)=C\C(=O)COc1ccccc1

- 1: C1-Si2-C5-O6 3°; Si2-C5-O6-H27 -1°; C5-C7-C8-O9 -6°; C7-C8-C10-O11 -28°; C8-C10-O11-C12 -71°, 0.0
- 2: C1-Si2-C5-O6 -107°; Si2-C5-O6-H27 -2°; C5-C7-C8-O9 -11°; C7-C8-C10-O11 -30°; C8-C10-O11-C12 -68°, 0.1
- 3: C1-Si2-C5-O6 4°; Si2-C5-O6-H27 -179°; C5-C7-C8-O9 -8°; C7-C8-C10-O11 -25°; C8-C10-O11-C12 -70°, 0.9
- 4: C1-Si2-C5-O6 -1°; Si2-C5-O6-H27 0°; C5-C7-C8-O9 1°; C7-C8-C10-O11 -8°; C8-C10-O11-C12 178°, 3.8
- 5: C1-Si2-C5-O6 115°; Si2-C5-O6-H27 180°; C5-C7-C8-O9 1°; C7-C8-C10-O11 -3°; C8-C10-O11-C12 -180°, 5.3

## C[Si](C)(C)/C(O)=C/C(=O)Cc1ccc(C#N)cc1

- 1: C1-Si2-C5-O6 -179°; Si2-C5-O6-H28 180°; C5-C7-C8-O9 0°; C7-C8-C10-C11 -73°; C8-C10-C11-C12 112°; hydrogen bond O6-H···O9 1.69 Å, 0.0
- 2: C1-Si2-C5-O6 -59°; Si2-C5-O6-H28 -180°; C5-C7-C8-O9 1°; C7-C8-C10-C11 82°; C8-C10-C11-C12 64°; hydrogen bond O6-H···O9 1.69 Å, 0.1
- 3: C1-Si2-C5-O6 62°; Si2-C5-O6-H28 180°; C5-C7-C8-O9 1°; C7-C8-C10-C11 -62°; C8-C10-C11-C12 -67°; hydrogen bond O6-H···O9 1.69 Å, 0.3
- 4: C1-Si2-C5-O6 -62°; Si2-C5-O6-H28 179°; C5-C7-C8-O9 -2°; C7-C8-C10-C11 -62°; C8-C10-C11-C12 -62°; hydrogen bond O6-H···O9 1.69 Å, 0.4
- 5: C1-Si2-C5-O6 -177°; Si2-C5-O6-H28 180°; C5-C7-C8-O9 1°; C7-C8-C10-C11 -47°; C8-C10-C11-C12 -69°; hydrogen bond O6-H···O9 1.69 Å, 0.7

## C[Si](C)(C)/C(O)=C\C(=O)Cc1ccc(C#N)cc1

- 1: C1-Si2-C5-O6 -116°; Si2-C5-O6-H28 0°; C5-C7-C8-O9 5°; C7-C8-C10-C11 82°; C8-C10-C11-C12 -109°, 0.0
- 2: C1-Si2-C5-O6 -113°; Si2-C5-O6-H28 0°; C5-C7-C8-O9 -3°; C7-C8-C10-C11 -84°; C8-C10-C11-C12 -68°, 0.0
- 3: C1-Si2-C5-O6 -112°; Si2-C5-O6-H28 -1°; C5-C7-C8-O9 -3°; C7-C8-C10-C11 -75°; C8-C10-C11-C12 114°, 0.0
- 4: C1-Si2-C5-O6 -1°; Si2-C5-O6-H28 -179°; C5-C7-C8-O9 2°; C7-C8-C10-C11 -66°; C8-C10-C11-C12 -60°, 3.9

## C[Si](C)(C)CC(=O)/C=C(\O)Br

- 1: C1-Si2-C5-C6 60°; Si2-C5-C6-O7 -87°; C5-C6-C8-C9 -178°; C8-C9-O10-H24 0°; hydrogen bond O10-H···O7 1.56 Å, 0.0
- 2: C1-Si2-C5-C6 57°; Si2-C5-C6-O7 84°; C5-C6-C8-C9 177°; C8-C9-O10-H24 0°; hydrogen bond O10-H···O7 1.55 Å, 0.1
- 3: C1-Si2-C5-C6 -180°; Si2-C5-C6-O7 0°; C5-C6-C8-C9 180°; C8-C9-O10-H24 0°; hydrogen bond O10-H···O7 1.58 Å, 12.0

## C[Si](C)(C)CC(=O)/C=C(\O)C#N

- 1: C1-Si2-C5-C6 -177°; Si2-C5-C6-O7 -87°; C5-C6-C8-C9 -178°; C8-C9-O10-H25 0°; hydrogen bond O10-H···O7 1.65 Å, 0.0
- 2: C1-Si2-C5-C6 -55°; Si2-C5-C6-O7 90°; C5-C6-C8-C9 177°; C8-C9-O10-H25 0°; hydrogen bond O10-H···O7 1.64 Å, 0.0